## Calculated bond dissociation enthalpies of C1=C(c2cccs2)C1 (isolated molecules, 298.15 K, ±1.9 kJ/mol)

{"bond": "C-H", "radicals_formed": "[CH]1C=C1c1cccs1 + hydrogen atom ([H])", "bond_dissociation_enthalpy_kj_per_mol": 412}
{"bond": "C-H", "radicals_formed": "[C]1=C(c2cccs2)C1 + hydrogen atom ([H])", "bond_dissociation_enthalpy_kj_per_mol": 461}
{"bond": "C-H", "radicals_formed": "[c]1csc(C2=CC2)c1 + hydrogen atom ([H])", "bond_dissociation_enthalpy_kj_per_mol": 484}
{"bond": "C-H", "radicals_formed": "[c]1ccsc1C1=CC1 + hydrogen atom ([H])", "bond_dissociation_enthalpy_kj_per_mol": 487}
{"bond": "C-H", "radicals_formed": "[c]1ccc(C2=CC2)s1 + hydrogen atom ([H])", "bond_dissociation_enthalpy_kj_per_mol": 491}
{"bond": "C-C", "radicals_formed": "[C]1=CC1 + [c]1cccs1", "bond_dissociation_enthalpy_kj_per_mol": 516}